Bonds broken and formed, computed (isolated molecules, 298.15 K, bond dissociation enthalpies in kcal/mol, from a machine-learned potential, ±0.4 kcal/mol):

CC(F)C#N + N -> CC(N)C#N + F; broken C-F in CC(F)C#N 100.8, N-H in N 107.2; formed C-N in CC(N)C#N 77.7, F-H in F 136.3; ΔH 208.0 - 214.0 = -6.0 kcal/mol

C=CC(Br)CO + N -> NCO + C=CCBr; broken C-C in C=CC(Br)CO 74.2, N-H in N 107.2; formed C-N in NCO 88.1, C-H in C=CCBr 85.5; ΔH 181.4 - 173.6 = 7.8 kcal/mol